Heats of reaction, computed (isolated molecules, 298.15 K, ±0.7 kcal/mol)

| reaction | type | reaction enthalpy (kcal/mol) | ΔG (kcal/mol) |
| --- | --- | --- | --- |
| COc1cc(Cl)c(CO)s1 + Cl = COc1ccc(CO)s1 + ClCl | reverse of the chlorination of the aromatic ring | 28.3 | 27.9 |
| COc1sc(CO)cc1[N+](=O)[O-] + O = COc1ccc(CO)s1 + O[N+](=O)[O-] | reverse of the nitration of the aromatic ring with nitric acid | 26.7 | 25.4 |
| COc1cc([N+](=O)[O-])c(CO)s1 + O = COc1ccc(CO)s1 + O[N+](=O)[O-] | reverse of the nitration of the aromatic ring with nitric acid | 30.8 | 28.6 |
| CO + COc1ccc(C)s1 = COc1ccc(CO)s1 + C | reverse of the exchange of groups with methane | -5.2 | -3.1 |